# Calculated reaction energies (isolated molecules, 298.15 K, ±0.03 eV)

reaction: type; heat of reaction (eV); ΔG (eV)
- CC(C)(C)c1nc(CN)co1 + ClCl (chlorine) -> CC(C)(CCl)c1nc(CN)co1 + Cl (hydrogen chloride): chlorination of a saturated carbon; -1.218; -1.189
- CC(C)(C)c1nc(CN)co1 + C (methane) -> CC(C)C (isobutane) + Cc1nc(CN)co1: exchange of groups with methane; 0.189; 0.090
- CC(C)(C)c1nc(CO)co1 + ClCl (chlorine) -> CC(C)(C)c1nc(C(O)Cl)co1 + Cl (hydrogen chloride): chlorination of a saturated carbon; -1.421; -1.376
- CC(C)(C)c1nc(CO)co1 + ClCl (chlorine) -> CC(C)(CCl)c1nc(CO)co1 + Cl (hydrogen chloride): chlorination of a saturated carbon; -1.210; -1.181
- CC(C)(C)c1nc(Cc2ccccc2)co1 + ClCl (chlorine) -> CC(C)(C)c1nc(C(Cl)c2ccccc2)co1 + Cl (hydrogen chloride): chlorination of a saturated carbon; -1.196; -1.164
- CC(C)(C)c1nc(Cc2ccccc2)co1 + ClCl (chlorine) -> CC(C)(C)c1nc(Cc2cccc(Cl)c2)co1 + Cl (hydrogen chloride): chlorination of the aromatic ring; -1.278; -1.242
- CC(C)(C)c1nc(F)co1 + ClCl (chlorine) -> CC(C)(C)c1nc(F)c(Cl)o1 + Cl (hydrogen chloride): chlorination of the aromatic ring; -1.049; -1.030
- CC(C)(C)c1nc(F)co1 + O[N+](=O)[O-] (nitric acid) -> CC(C)(C)c1nc(F)c([N+](=O)[O-])o1 + O (water): nitration of the aromatic ring with nitric acid; -0.936; -0.880
- CC(C)(C)c1nc(O)co1 + ClCl (chlorine) -> CC(C)(CCl)c1nc(O)co1 + Cl (hydrogen chloride): chlorination of a saturated carbon; -1.210; -1.184
- CC(C)(C)c1nc(O)co1 + ClCl (chlorine) -> CC(C)(C)c1nc(O)c(Cl)o1 + Cl (hydrogen chloride): chlorination of the aromatic ring; -1.074; -1.056
- CC(C)(C)c1nc(S(C)(=O)=O)co1 + ClCl (chlorine) -> CC(C)(C)c1nc(S(C)(=O)=O)c(Cl)o1 + Cl (hydrogen chloride): chlorination of the aromatic ring; -1.019; -0.991
- CC(C)(C)c1nc(S(C)(=O)=O)co1 + ClCl (chlorine) -> CC(C)(C)c1nc(S(=O)(=O)CCl)co1 + Cl (hydrogen chloride): chlorination of a saturated carbon; -1.005; -0.974